Enthalpies of isomers, calculated (isolated molecules, 298.15 K)

C7H8F2O (±0.2 kcal/mol):

isomer: ΔH relative to the lowest isomer listed (kcal/mol)
C=C/C=C(/C(C)=O)C(F)F: 0.0
C=C/C=C(\C(C)=O)C(F)F: 1.3

C9H7N3O4 (±0.7 kcal/mol):

O=C(OCOc1nnco1)c1cccnc1: 0.0
O=C1NC(=O)[C@H](c2ccc([N+](=O)[O-])cc2)N1: 3.9
COC(=O)c1ccc2nc([N+](=O)[O-])[nH]c2c1: 23.9
CC(=O)Oc1ccc2nc([N+](=O)[O-])[nH]c2c1: 24.8